Computed conformers (gas phase, atoms numbered as in the SMILES, hydrogens last, ±0.1 kcal/mol)

C#C[C@@H]1SC[C@@H](C(F)F)CC[C@]2(S(N)(=O)=O)[C@H](SC)NC[C@@H]12

conformer  shape                                                                                ΔE (kcal/mol)
1          C5-C6-C7-F8 64°; C11-C12-S13-N14 34°; C12-S13-N14-H33 -145°; C12-C17-S18-C19 94°     0.00
2          C5-C6-C7-F8 64°; C11-C12-S13-N14 177°; C12-S13-N14-H33 136°; C12-C17-S18-C19 86°     0.85
3          C5-C6-C7-F8 -59°; C11-C12-S13-N14 176°; C12-S13-N14-H33 -95°; C12-C17-S18-C19 87°    0.96
4          C5-C6-C7-F8 -171°; C11-C12-S13-N14 -72°; C12-S13-N14-H33 120°; C12-C17-S18-C19 166°  1.01
5          C5-C6-C7-F8 68°; C11-C12-S13-N14 -55°; C12-S13-N14-H33 107°; C12-C17-S18-C19 95°     1.45

C#C[C@@H]1SC[C@H](C(F)F)CC[C@@]2(S(N)(=O)=O)[C@@H](SC)NC[C@H]12

conformer  shape                                                                                                                  ΔE (kcal/mol)
1          C5-C6-C7-F8 58°; C11-C12-S13-N14 -70°; C12-S13-N14-H33 -98°; C12-C17-S18-C19 174°; hydrogen bond N20-H···O16 2.21 Å    0.00
2          C5-C6-C7-F8 59°; C11-C12-S13-N14 50°; C12-S13-N14-H33 126°; C12-C17-S18-C19 174°; hydrogen bond N20-H···O15 2.17 Å     1.56
3          C5-C6-C7-F8 -67°; C11-C12-S13-N14 179°; C12-S13-N14-H33 -47°; C12-C17-S18-C19 -95°; hydrogen bond N14-H···N20 2.17 Å   1.85
4          C5-C6-C7-F8 -61°; C11-C12-S13-N14 -172°; C12-S13-N14-H33 77°; C12-C17-S18-C19 -177°; hydrogen bond N14-H···N20 2.18 Å  2.97
5          C5-C6-C7-F8 53°; C11-C12-S13-N14 56°; C12-S13-N14-H33 -78°; C12-C17-S18-C19 -167°                                      4.87

CN(C)[C@@H]1C[C@@H]2[C@@H](S(C)(=O)=O)C[C@H](O)CC[C@@]2(CCO)S1

conformer  shape                                                                                                                                    ΔE (kcal/mol)
1          C1-N2-C4-C5 -178°; C6-C7-S8-C9 -177°; C12-C13-O14-H39 -179°; C16-C17-C18-C19 120°; C17-C18-C19-O20 78°; hydrogen bond O20-H···N2 1.91 Å  0.00
2          C1-N2-C4-C5 -170°; C6-C7-S8-C9 -99°; C12-C13-O14-H39 62°; C16-C17-C18-C19 176°; C17-C18-C19-O20 77°                                      2.13
3          C1-N2-C4-C5 64°; C6-C7-S8-C9 43°; C12-C13-O14-H39 52°; C16-C17-C18-C19 54°; C17-C18-C19-O20 172°                                         3.62
4          C1-N2-C4-C5 -179°; C6-C7-S8-C9 171°; C12-C13-O14-H39 177°; C16-C17-C18-C19 66°; C17-C18-C19-O20 91°                                      4.00
5          C1-N2-C4-C5 -171°; C6-C7-S8-C9 -80°; C12-C13-O14-H39 161°; C16-C17-C18-C19 176°; C17-C18-C19-O20 79°                                     4.21

CN(C)[C@@H]1C[C@@H]2[C@H](S(C)(=O)=O)C[C@H](O)CC[C@@]2(CCO)S1

conformer  shape                                                                                                                               ΔE (kcal/mol)
1          C1-N2-C4-C5 63°; C6-C7-S8-C9 56°; C12-C13-O14-H39 51°; C16-C17-C18-C19 166°; C17-C18-C19-O20 75°; hydrogen bond O20-H···O10 1.92 Å  0.00
2          C1-N2-C4-C5 -60°; C6-C7-S8-C9 -178°; C12-C13-O14-H39 -165°; C16-C17-C18-C19 57°; C17-C18-C19-O20 -76°                               0.70
3          C1-N2-C4-C5 63°; C6-C7-S8-C9 155°; C12-C13-O14-H39 -176°; C16-C17-C18-C19 62°; C17-C18-C19-O20 -72°                                 1.23
4          C1-N2-C4-C5 180°; C6-C7-S8-C9 -179°; C12-C13-O14-H39 -82°; C16-C17-C18-C19 57°; C17-C18-C19-O20 -77°                                1.29
5          C1-N2-C4-C5 61°; C6-C7-S8-C9 -68°; C12-C13-O14-H39 54°; C16-C17-C18-C19 53°; C17-C18-C19-O20 173°                                   2.22

N#CC[C@@H](O)[C@H](O)CN

conformer  shape                                                                                                                                                         ΔE (kcal/mol)
1          C2-C3-C4-O5 170°; C3-C4-O5-H13 73°; C3-C4-C6-O7 -67°; C4-C6-O7-H15 -105°; C4-C6-C8-N9 80°; hydrogen bond O5-H···O7 2.29 Å; hydrogen bond O7-H···N9 2.02 Å     0.00
2          C2-C3-C4-O5 63°; C3-C4-O5-H13 176°; C3-C4-C6-O7 -69°; C4-C6-O7-H15 -30°; C4-C6-C8-N9 60°; hydrogen bond O5-H···N9 1.98 Å; hydrogen bond O7-H···O5 2.14 Å      0.30
3          C2-C3-C4-O5 -75°; C3-C4-O5-H13 168°; C3-C4-C6-O7 -178°; C4-C6-O7-H15 -162°; C4-C6-C8-N9 171°; hydrogen bond O5-H···O7 2.20 Å; hydrogen bond O7-H···N9 2.15 Å  0.83
4          C2-C3-C4-O5 64°; C3-C4-O5-H13 -67°; C3-C4-C6-O7 59°; C4-C6-O7-H15 -165°; C4-C6-C8-N9 176°; hydrogen bond O7-H···N9 2.16 Å                                     1.72
5          C2-C3-C4-O5 -53°; C3-C4-O5-H13 88°; C3-C4-C6-O7 61°; C4-C6-O7-H15 73°; C4-C6-C8-N9 -53°; hydrogen bond O5-H···N9 1.93 Å                                       1.89

COc1ccc2ccc(CN)cc2n1

conformer  shape                                                       ΔE (kcal/mol)
1          C1-O2-C3-C4 -180°; C8-C9-C10-N11 51°; C9-C10-N11-H24 -176°  0.00
2          C1-O2-C3-C4 179°; C8-C9-C10-N11 -75°; C9-C10-N11-H24 60°    0.14
3          C1-O2-C3-C4 180°; C8-C9-C10-N11 163°; C9-C10-N11-H24 174°   0.48
4          C1-O2-C3-C4 -1°; C8-C9-C10-N11 53°; C9-C10-N11-H24 -176°    5.62
5          C1-O2-C3-C4 -1°; C8-C9-C10-N11 81°; C9-C10-N11-H24 57°      5.88